Calculated geometry and vibrations (isolated molecules, Å, at the energy minimum)

CO[C@H]1NCC[C@@]1(Oc1nnno1)C(F)(F)F, C7H9F3N4O3:

Vibrational wavenumbers, cm⁻¹: 44, 62, 80, 96, 113, 115, 146, 168, 210, 232, 249, 277, 314, 324, 340, 356, 378, 468, 538, 570, 615, 616, 637, 674, 709, 744, 770, 798, 834, 863, 875, 950, 966, 971, 1007, 1041, 1047, 1076, 1099, 1133, 1144, 1155, 1172, 1186, 1215, 1223, 1238, 1257, 1263, 1318, 1350, 1365, 1387, 1400, 1420, 1447, 1471, 1490, 1495, 1500, 1515, 1524, 1623, 3016, 3030, 3078, 3088, 3103, 3138, 3149, 3160, 3542
Zero-point energy: 5.081 eV
Entropy at 298.15 K (vibrations below 60 cm^-1 counted as 60): 512.1 J/(mol K)
Rotational constants (GHz): 0.717, 0.388, 0.322

26
CO[C@H]1NCC[C@@]1(Oc1nnno1)C(F)(F)F C7H9F3N4O3
C -0.0381 -0.6245 -0.6007
C 0.6341 -1.9642 -0.9278
H -0.4595 -0.0706 1.4888
H 0.8162 0.0030 -2.5093
H -0.2197 1.9167 0.5465
O -1.4355 -1.0215 -0.6143
C 1.1709 1.4369 -0.8610
H 1.1238 2.4442 -1.2642
N -4.4118 0.5523 -0.2345
H 2.7467 -0.8116 2.8107
F 0.4276 -2.8815 0.0070
H 2.2115 1.1169 -0.8512
C 1.8742 -0.2284 2.5357
N 0.6519 1.4038 0.5078
N -2.3095 1.1175 -0.0888
C 0.3641 0.0137 0.7725
H 1.0705 -0.4151 3.2535
O -3.6098 -0.6014 -0.5218
N -3.6269 1.4918 0.0006
F 1.9412 -1.8069 -1.1049
C -2.3772 -0.1467 -0.4046
F 0.1377 -2.4464 -2.0747
H 2.1159 0.8330 2.5328
H -0.6021 0.9159 -1.9910
C 0.3128 0.4365 -1.6490
O 1.4910 -0.6633 1.2418

CCO[C@]1(C#CSC)C[C@@H]2CCCC[C@H]2CN1[Si](C)(C)C, C17H31NOSSi:

Vibrational wavenumbers, cm⁻¹: 21, 29, 32, 37, 46, 54, 61, 79, 90, 106, 123, 130, 148, 161, 174, 176, 192, 201, 222, 237, 247, 248, 255, 257, 268, 288, 304, 319, 326, 328, 373, 381, 426, 455, 466, 479, 508, 583, 602, 615, 643, 662, 678, 691, 694, 718, 756, 766, 774, 779, 825, 838, 848, 859, 862, 865, 882, 893, 932, 934, 958, 970, 977, 1001, 1025, 1041, 1052, 1069, 1108, 1113, 1126, 1128, 1142, 1147, 1169, 1174, 1190, 1194, 1211, 1237, 1256, 1275, 1279, 1284, 1288, 1290, 1307, 1318, 1321, 1333, 1352, 1354, 1359, 1373, 1376, 1385, 1390, 1402, 1405, 1418, 1431, 1453, 1460, 1463, 1464, 1470, 1472, 1477, 1480, 1489, 1490, 1493, 1494, 1502, 1505, 1509, 1515, 1536, 2215, 2943, 2998, 3014, 3017, 3021, 3022, 3023, 3023, 3027, 3029, 3031, 3035, 3046, 3056, 3060, 3065, 3066, 3085, 3086, 3089, 3098, 3101, 3104, 3110, 3113, 3119, 3128, 3131, 3136, 3155, 3161
Zero-point energy: 12.321 eV
Entropy at 298.15 K (vibrations below 60 cm^-1 counted as 60): 724.6 J/(mol K)
Rotational constants (GHz): 0.267, 0.202, 0.169

52
CCO[C@]1(C#CSC)C[C@@H]2CCCC[C@H]2CN1[Si](C)(C)C C17H31NOSSi
H -0.0821 5.3643 -0.3456
C -1.2576 0.7046 -0.9172
C -0.7938 0.6945 1.5095
H 2.4946 -2.0210 -2.0447
H -0.6315 -2.4567 4.2096
H 3.9668 -1.0614 -2.1516
C -2.1081 0.4978 -1.7576
H 1.2596 -2.1500 -0.0809
H -1.1685 -0.1964 3.8807
H -1.6609 -0.9976 -4.1899
H 3.6710 1.1504 0.6105
H -2.3473 -2.4846 4.5544
H 0.1920 -3.8045 1.9315
S -3.2956 0.2381 -2.9196
H 4.3233 1.5238 -0.9871
C -1.7438 -0.8700 3.2409
H -1.6029 0.7479 -4.5561
H -2.7462 -3.1074 2.1261
H 0.9993 4.3323 -1.2905
C 1.6022 0.9846 -2.8135
C -0.1970 0.8578 0.1106
C -1.2572 -0.7285 1.7900
C -0.3823 3.2625 -0.0423
H 1.2723 4.5443 0.4419
H 0.6684 -1.5393 2.2052
C -0.6398 -3.1680 1.6227
H -1.1473 3.1505 -0.8149
H 2.9983 2.4895 -0.3178
H -2.7838 -0.5420 3.2997
C 0.4200 -1.4799 0.0910
Si 2.1895 0.3051 -1.1717
H -0.9621 -3.5303 0.6430
N 0.8660 -0.1061 -0.1020
H 2.4531 1.1794 -3.4700
C 3.4068 1.4840 -0.3941
C 3.1074 -1.2890 -1.5174
C -1.6183 -2.3079 3.7635
C -0.1399 -1.7204 1.4877
C -2.2498 -0.1008 -4.3565
H -0.3613 -1.7454 -0.6381
H 0.0035 0.9680 2.2053
H -1.6242 1.3911 1.6440
H -0.8852 3.3821 0.9210
C 0.5072 4.4488 -0.3264
H 1.0508 1.9157 -2.6852
H 0.9459 0.2717 -3.3168
H -1.8438 -4.3248 3.0019
H -2.9267 -0.2547 -5.1938
O 0.4516 2.1128 -0.0187
H -2.0877 -0.9567 1.1122
H 3.4887 -1.7552 -0.6076
C -1.7935 -3.3033 2.6244

CN(C)c1ccc(NS(=O)(=O)[C@H]2C[C@H]3C[C@]3(/C=N\O)[C@@H](Br)N2)cc1, C15H21BrN4O3S:

Vibrational wavenumbers, cm⁻¹: 14, 22, 28, 56, 70, 78, 85, 105, 122, 133, 158, 177, 189, 196, 211, 227, 240, 245, 260, 285, 297, 309, 342, 351, 364, 415, 422, 425, 438, 456, 479, 484, 504, 522, 531, 545, 559, 582, 623, 643, 661, 676, 724, 732, 749, 766, 785, 815, 827, 835, 850, 858, 894, 910, 920, 925, 934, 949, 961, 969, 973, 1005, 1029, 1049, 1063, 1086, 1086, 1098, 1134, 1142, 1146, 1156, 1174, 1194, 1199, 1208, 1210, 1229, 1248, 1256, 1269, 1276, 1300, 1310, 1311, 1346, 1354, 1359, 1371, 1381, 1385, 1404, 1429, 1451, 1465, 1478, 1486, 1493, 1497, 1501, 1504, 1508, 1519, 1537, 1563, 1625, 1667, 1703, 2981, 2987, 3042, 3072, 3086, 3087, 3090, 3130, 3136, 3145, 3152, 3156, 3161, 3176, 3211, 3224, 3228, 3269, 3471, 3560, 3838
Zero-point energy: 9.876 eV
Entropy at 298.15 K (vibrations below 60 cm^-1 counted as 60): 672.4 J/(mol K)
Rotational constants (GHz): 0.270, 0.106, 0.093

45
CN(C)c1ccc(NS(=O)(=O)[C@H]2C[C@H]3C[C@]3(/C=N\O)[C@@H](Br)N2)cc1 C15H21BrN4O3S
C 2.1238 0.8053 0.5312
H -3.9761 -5.1150 -0.4960
H 0.8148 4.6877 -2.3064
C -0.4761 -1.5299 -0.1632
C -2.4773 -2.3153 1.6412
O -3.7231 -4.2895 -0.0767
C 1.7782 4.9858 0.4991
H 2.1675 2.6556 -2.8397
H 1.8622 6.0266 -1.8000
N 2.1662 4.2928 -0.7114
N 2.2049 -1.3434 -0.6360
N -2.7869 -4.7287 0.8745
H 0.0762 -2.8581 1.2788
C 2.1619 2.1581 -1.8831
Br -0.6352 -2.2321 3.9507
C 2.1144 2.1931 0.5192
H -1.4175 -0.5583 2.3239
H -1.9014 -3.0473 -0.9166
O 0.6084 -1.7944 -2.4938
H 2.5154 -1.7308 0.2455
H 2.5342 4.7031 -2.7346
C -1.8561 -1.9749 -0.7517
H 2.2274 0.2165 -2.7905
H -4.5695 -2.6296 1.0837
H -2.4929 -0.4599 0.5592
C -3.8740 -1.8350 1.2906
C -2.7408 -1.5022 0.3684
H 0.7635 4.7294 0.8272
S 0.8771 -2.1638 -1.1444
O 1.0902 -3.5251 -0.7659
H 1.8252 6.0558 0.3181
H -0.4095 -0.4426 -0.2647
C 2.1981 0.7721 -1.8650
H -2.0067 -1.4581 -1.6976
N -0.1685 -1.8715 1.2375
H -1.5525 -4.1822 2.2807
H -4.2809 -0.9769 1.8065
C -1.2610 -1.6239 2.1921
H 2.0759 0.2764 1.4748
C 2.1408 2.9051 -0.6919
C -2.2642 -3.7866 1.5637
H 2.4682 4.7594 1.3100
H 2.0797 2.7140 1.4627
C 2.1773 0.0858 -0.6569
C 1.8189 4.9523 -1.9533

CN(C)c1ccc(NS(=O)(=O)[C@H]2C[C@H]3C[C@@]3(/C=N\O)[C@H](Br)N2)cc1, C15H21BrN4O3S:

Vibrational wavenumbers, cm⁻¹: 15, 20, 28, 35, 47, 64, 78, 80, 106, 113, 128, 153, 158, 182, 191, 206, 230, 240, 246, 275, 289, 311, 339, 351, 360, 402, 419, 428, 436, 439, 463, 469, 501, 521, 536, 544, 560, 573, 601, 616, 630, 654, 710, 721, 748, 759, 781, 814, 825, 835, 865, 874, 885, 913, 923, 929, 945, 963, 972, 976, 984, 1000, 1027, 1041, 1075, 1082, 1087, 1134, 1137, 1147, 1154, 1156, 1169, 1187, 1200, 1209, 1240, 1251, 1258, 1266, 1270, 1297, 1316, 1319, 1331, 1357, 1359, 1365, 1370, 1378, 1388, 1413, 1418, 1432, 1448, 1467, 1487, 1491, 1496, 1497, 1504, 1510, 1520, 1538, 1566, 1619, 1664, 1700, 2987, 2993, 3007, 3059, 3087, 3087, 3121, 3137, 3145, 3146, 3160, 3176, 3182, 3186, 3190, 3225, 3226, 3244, 3543, 3555, 3842
Zero-point energy: 9.863 eV
Entropy at 298.15 K (vibrations below 60 cm^-1 counted as 60): 689.2 J/(mol K)
Rotational constants (GHz): 0.323, 0.106, 0.086

45
CN(C)c1ccc(NS(=O)(=O)[C@H]2C[C@H]3C[C@@]3(/C=N\O)[C@H](Br)N2)cc1 C15H21BrN4O3S
H -2.4346 5.5135 2.0102
H -4.3664 3.6174 -0.9348
H 2.7807 -4.1065 0.1487
C -3.5150 4.3067 -0.9001
H -0.9718 1.5492 3.5377
C 3.3966 -2.2444 -0.8693
O 1.6950 0.5118 2.3206
N 2.2882 -4.1278 -3.8616
C -1.5662 0.7893 0.3017
C 0.9223 -2.8072 -1.2776
H 3.3833 -1.8011 1.2261
C 1.4839 -1.2022 0.4137
H -0.9633 -1.0652 2.8333
C -1.8834 2.8613 2.1165
N 0.7902 -2.4243 0.0597
C -1.3078 1.6667 2.5163
H 3.1732 -2.3638 -3.6880
H -3.8783 5.3165 -1.0667
C -3.2654 5.2010 1.3801
N -2.8175 4.2680 0.3680
H 3.9873 -4.3709 -1.2073
Br 0.0592 -1.4265 -2.5617
H -4.0492 4.7832 2.0229
H 1.3893 -5.7508 -3.7558
C -2.1283 1.9879 -0.1131
H -2.4412 2.0790 -1.1410
C -1.1506 0.6202 1.6149
H -1.9989 3.6467 2.8461
C -2.2913 3.0582 0.7835
H 3.4382 -0.3754 0.1988
S 1.0791 -0.7556 2.0954
O 1.5756 -5.0699 -3.1057
H 0.3260 -3.6812 -1.5045
C 2.6254 -3.1253 -3.1477
H -2.8405 4.0601 -1.7182
C 2.9981 -1.3645 0.3036
H -1.4526 -0.0201 -0.4074
H 4.2589 -1.9002 -1.4249
C 2.3549 -2.9542 -1.6968
O 1.3284 -1.8603 2.9663
H -0.1732 -2.4063 0.3667
C 3.2436 -3.7337 -0.7535
H 1.1386 -0.3574 -0.1954
H -3.6553 6.0872 0.8883
N -0.5650 -0.6293 2.0119

CC(=O)O[C@@H]1C=C[C@H](Oc2ccccc2)C=C1, C14H14O3:

Vibrational wavenumbers, cm⁻¹: 20, 37, 46, 63, 69, 106, 116, 167, 225, 244, 264, 306, 333, 375, 420, 460, 475, 516, 535, 575, 597, 612, 618, 633, 676, 704, 732, 754, 764, 834, 845, 900, 912, 934, 944, 964, 979, 995, 997, 1001, 1012, 1016, 1044, 1058, 1060, 1073, 1075, 1105, 1137, 1170, 1182, 1200, 1217, 1266, 1281, 1328, 1344, 1350, 1359, 1366, 1386, 1411, 1419, 1447, 1481, 1488, 1491, 1531, 1636, 1651, 1690, 1739, 1796, 2997, 3051, 3067, 3143, 3179, 3180, 3182, 3184, 3191, 3198, 3200, 3204, 3212, 3218
Zero-point energy: 6.804 eV
Entropy at 298.15 K (vibrations below 60 cm^-1 counted as 60): 523.0 J/(mol K)
Rotational constants (GHz): 1.470, 0.177, 0.173

31
CC(=O)O[C@@H]1C=C[C@H](Oc2ccccc2)C=C1 C14H14O3
H -4.4083 -2.2023 -3.6379
C 4.4709 -0.2106 2.2183
C 3.5079 1.9793 2.0646
H -2.7436 -2.1539 -4.1980
O 0.9991 -0.6220 1.3149
C -3.6291 -1.5477 -4.0241
C -2.3489 -0.8819 0.3969
H 3.1294 -1.8454 1.8011
O -3.5686 0.6898 -3.1360
H -1.3099 -1.3813 2.1542
C 3.2530 -0.7749 1.8793
H -3.2524 0.6405 -0.8070
H 5.5589 1.6125 2.5766
H 1.4416 2.0825 1.5202
H 3.5978 3.0544 2.1308
C 2.1481 0.0420 1.6307
C 4.6075 1.1736 2.3145
H -1.1001 1.0846 -2.1651
C -3.3301 -0.4840 -3.0110
H 5.3186 -0.8533 2.4089
H -3.1706 -1.5589 0.5879
H 0.7626 1.2492 -0.6119
C -0.1426 0.7290 -0.3277
H -3.9620 -1.0840 -4.9454
C 2.2742 1.4259 1.7196
C -1.3345 -0.7860 1.2516
H -0.2451 0.9416 1.7991
C -0.1803 0.1425 1.0513
O -2.7547 -1.0162 -1.9146
C -2.4313 -0.0780 -0.8573
C -1.1572 0.6330 -1.1843

NCc1cccc(N)c1SCC(N)=O, C9H13N3OS:

Vibrational wavenumbers, cm⁻¹: 33, 50, 64, 101, 125, 148, 182, 219, 265, 278, 305, 328, 375, 402, 419, 427, 476, 481, 518, 529, 542, 561, 584, 651, 679, 706, 747, 784, 803, 816, 883, 886, 894, 920, 963, 985, 990, 1061, 1073, 1104, 1120, 1144, 1176, 1188, 1193, 1249, 1282, 1314, 1330, 1350, 1390, 1420, 1474, 1489, 1502, 1510, 1619, 1633, 1640, 1650, 1679, 1758, 3032, 3075, 3085, 3151, 3171, 3187, 3203, 3483, 3523, 3569, 3572, 3645, 3696
Zero-point energy: 6.005 eV
Entropy at 298.15 K (vibrations below 60 cm^-1 counted as 60): 491.7 J/(mol K)
Rotational constants (GHz): 0.803, 0.601, 0.466

27
NCc1cccc(N)c1SCC(N)=O C9H13N3OS
O 1.3669 -1.2261 -2.7905
H -1.3357 -0.4894 -1.3837
N -0.6986 -0.5475 -2.1591
H -0.0130 3.1069 0.7296
C 1.9363 1.3913 0.1478
C 0.1468 -0.2715 0.8997
S 1.2168 -1.6399 0.5458
C 0.3712 -2.3294 -0.9162
C 0.4056 -1.3305 -2.0489
N 1.9133 1.5490 -1.3099
H 0.9565 -3.2000 -1.2001
C -1.1456 -0.5363 1.3972
H 1.9329 0.6432 -1.7666
C -2.0221 0.5271 1.6188
C -1.6138 1.8298 1.3777
H 2.6601 0.6491 0.4908
H -0.5999 0.2768 -2.7281
H -0.8177 -2.4855 1.7953
H -0.6417 -2.6237 -0.6473
H 2.2212 2.3516 0.5775
C -0.3301 2.0905 0.9170
C 0.5628 1.0494 0.6732
H -2.2996 2.6453 1.5596
N -1.5745 -1.8480 1.5909
H 2.7540 2.0274 -1.6059
H -3.0192 0.3237 1.9879
H -2.3329 -1.9333 2.2475